## Isomers, computed (gas phase, 298.15 K)

### C13H13NO (±3 kJ/mol)

isomer,enthalpy above the lowest of these (kJ/mol)
OCc1ccnc(Cc2ccccc2)c1,0
COc1ccnc(Cc2ccccc2)c1,18

### C10H13F3N4O4 (±1.3 kJ/mol)

isomer,enthalpy above the lowest of these (kJ/mol)
NN[C@@]1(OC(F)(F)F)COC[C@H](Oc2cc(O)ncn2)C1,0
NN[C@@]1(OC(F)(F)F)COC[C@@H](Oc2cc(O)ncn2)C1,4

### C6H9BF2O2 (±2 kJ/mol)

isomer,enthalpy above the lowest of these (kJ/mol)
OB(O)C1=CCC[C@@H]1C(F)F,0
OB(O)/C=C/[C@@H]1C[C@H]1C(F)F,99
OB(O)/C=C(\C(F)F)C1CC1,114

### C15H19BrF3N5 (±1.4 kJ/mol)

isomer,enthalpy above the lowest of these (kJ/mol)
C[C@@]12CCC[C@@H](Br)[C@@]1(/N=N/c1nccnn1)[C@H](C(F)(F)F)CCC2,0
C[C@@]12CCC[C@@H](Br)[C@]1(/N=N/c1nccnn1)[C@H](C(F)(F)F)CCC2,8
C[C@@]12CCC[C@H](Br)[C@]1(/N=N/c1nccnn1)[C@H](C(F)(F)F)CCC2,24
C[C@@]12CCC[C@H](Br)[C@@]1(/N=N/c1nccnn1)[C@H](C(F)(F)F)CCC2,27

### C17H21FN2O2SSi (±1.4 kJ/mol)

isomer,enthalpy above the lowest of these (kJ/mol)
COC(=O)c1cc(/N=C/c2ccsn2)cc([Si](C)(C)CCCF)c1,0
COC(=O)c1cc(/N=C\c2ccsn2)cc([Si](C)(C)CCCF)c1,12

### C10H10ClN (±0.9 kJ/mol)

isomer,enthalpy above the lowest of these (kJ/mol)
C=C[C@@H]1N[C@@H]1c1ccc(Cl)cc1,0
C=C[C@@H]1N[C@H]1c1ccc(Cl)cc1,1

### C16H18N5O2P (±4 kJ/mol)

isomer,enthalpy above the lowest of these (kJ/mol)
CP(C)c1ncc(CCO)n1CC(=O)c1ccnc2ccnnc12,0
CNc1cccc2cncc(/N=C/C[P@@](CNO)c3ccon3)c12,226

### C11H16N6O4S2 (±1.4 kJ/mol)

isomer,enthalpy above the lowest of these (kJ/mol)
CN[C@@]1(CN)C[C@](O)(C#N)S[C@H]1S(=O)(=O)c1cc(NO)ncn1,0
CN[C@@]1(CN)C[C@@](O)(C#N)S[C@@H]1S(=O)(=O)c1cc(NO)ncn1,2
CN[C@@]1(CN)C[C@](O)(C#N)S[C@@H]1S(=O)(=O)c1cc(NO)ncn1,4
CN[C@@]1(CN)C[C@@](O)(C#N)S[C@H]1S(=O)(=O)c1cc(NO)ncn1,18